Calculated positions (Å), a relaxed molecule. Atoms in the order of the SMILES, hydrogens last

# C=C(/C=C\N)C(C)=O

atom x y z
C1 1.811 -0.624 0.689
C2 0.691 -0.170 0.084
C3 0.823 0.753 -1.042
C4 -0.047 1.543 -1.710
N5 -1.392 1.738 -1.541
C6 -0.616 -0.706 0.571
C7 -0.656 -1.489 1.862
O8 -1.649 -0.556 -0.058
H9 2.785 -0.311 0.342
H10 1.783 -1.310 1.520
H11 1.850 0.876 -1.363
H12 0.387 2.175 -2.475
H13 -1.867 2.162 -2.315
H14 -1.886 0.985 -1.088
H15 -0.187 -0.941 2.676
H16 -1.697 -1.688 2.099
H17 -0.132 -2.438 1.749